# Calculated conformers (isolated molecules, atoms numbered as in the SMILES, hydrogens last, ±0.004 eV)

## COC(=O)c1ccc(/N=N/[C@]23CCCC[C@@H]2CSCC3)cc1

conformer	shape	relative energy (eV)
1	C1-O2-C3-O4 1°; O2-C3-C5-C6 2°; C7-C8-N9-N10 -164°; N9-N10-C11-C12 -39°; N10 on C11 axial; C20 on C11 equatorial; C17 on C16 equatorial; N10 on C11 axial; C12 on C11 equatorial; C15 on C16 equatorial	0.000
2	C1-O2-C3-O4 0°; O2-C3-C5-C6 -2°; C7-C8-N9-N10 163°; N9-N10-C11-C12 -80°; N10 on C11 axial; C20 on C11 equatorial; C17 on C16 equatorial; N10 on C11 axial; C12 on C11 equatorial; C15 on C16 equatorial	0.001
3	C1-O2-C3-O4 0°; O2-C3-C5-C6 180°; C7-C8-N9-N10 173°; N9-N10-C11-C12 123°; N10 on C11 axial; C20 on C11 equatorial; C17 on C16 equatorial; N10 on C11 axial; C12 on C11 equatorial; C15 on C16 equatorial	0.081
4	C1-O2-C3-O4 0°; O2-C3-C5-C6 -179°; C7-C8-N9-N10 16°; N9-N10-C11-C12 132°; N10 on C11 axial; C20 on C11 equatorial; C17 on C16 equatorial; N10 on C11 axial; C12 on C11 equatorial; C15 on C16 equatorial	0.082
5	C1-O2-C3-O4 0°; O2-C3-C5-C6 0°; C7-C8-N9-N10 175°; N9-N10-C11-C12 -85°	0.248

## COC(=O)c1ccc(/N=N/c2ccccc2)c2cc(F)c(C)nc12

conformer	shape	relative energy (eV)
1	C1-O2-C3-O4 4°; O2-C3-C5-C6 -122°; C7-C8-N9-N10 15°; N9-N10-C11-C12 -172°	0.000
2	C1-O2-C3-O4 3°; O2-C3-C5-C6 -127°; C7-C8-N9-N10 -13°; N9-N10-C11-C12 -8°	0.002
3	C1-O2-C3-O4 0°; O2-C3-C5-C6 48°; C7-C8-N9-N10 -13°; N9-N10-C11-C12 174°	0.027

## COC(=O)c1ccc(/N=N/c2ccccn2)c2ccnnc12

conformer	shape	relative energy (eV)
1	C1-O2-C3-O4 -5°; O2-C3-C5-C6 121°; C7-C8-N9-N10 -13°; N9-N10-C11-C12 -20°	0.000
2	C1-O2-C3-O4 -5°; O2-C3-C5-C6 124°; C7-C8-N9-N10 6°; N9-N10-C11-C12 18°	0.002
3	C1-O2-C3-O4 6°; O2-C3-C5-C6 -120°; C7-C8-N9-N10 -3°; N9-N10-C11-C12 161°	0.022
4	C1-O2-C3-O4 -6°; O2-C3-C5-C6 122°; C7-C8-N9-N10 -12°; N9-N10-C11-C12 160°	0.023

## COC(=O)c1ccc(NC(=O)c2ncon2)cc1C(F)(F)F

conformer	shape	relative energy (eV)
1	C1-O2-C3-O4 5°; O2-C3-C5-C6 -140°; C7-C8-N9-C10 1°; C8-N9-C10-O11 -2°; N9-C10-C12-N13 0°; hydrogen bond N9-H···N13 2.20 Å	0.000
2	C1-O2-C3-O4 -5°; O2-C3-C5-C6 139°; C7-C8-N9-C10 179°; C8-N9-C10-O11 0°; N9-C10-C12-N13 -1°; hydrogen bond N9-H···N13 2.20 Å	0.017
3	C1-O2-C3-O4 5°; O2-C3-C5-C6 -139°; C7-C8-N9-C10 2°; C8-N9-C10-O11 0°; N9-C10-C12-N13 -179°	0.029
4	C1-O2-C3-O4 -1°; O2-C3-C5-C6 -34°; C7-C8-N9-C10 -179°; C8-N9-C10-O11 -1°; N9-C10-C12-N13 1°; hydrogen bond N9-H···N13 2.20 Å	0.050
5	C1-O2-C3-O4 1°; O2-C3-C5-C6 32°; C7-C8-N9-C10 179°; C8-N9-C10-O11 0°; N9-C10-C12-N13 -179°	0.075

## COC(=O)c1ccc(NC(C)=O)c(C(=O)O[C@H]2CCCO2)c1

conformer	shape	relative energy (eV)
1	C1-O2-C3-O4 0°; O2-C3-C5-C6 -2°; C7-C8-N9-C10 -1°; C8-N9-C10-C11 178°; C8-C13-C14-O15 0°; hydrogen bond N9-H···O15 1.80 Å	0.000
2	C1-O2-C3-O4 0°; O2-C3-C5-C6 2°; C7-C8-N9-C10 -3°; C8-N9-C10-C11 -178°; C8-C13-C14-O15 4°; hydrogen bond N9-H···O15 1.81 Å	0.020
3	C1-O2-C3-O4 0°; O2-C3-C5-C6 -2°; C7-C8-N9-C10 -3°; C8-N9-C10-C11 -177°; C8-C13-C14-O15 1°; hydrogen bond N9-H···O15 1.81 Å	0.026
4	C1-O2-C3-O4 0°; O2-C3-C5-C6 -2°; C7-C8-N9-C10 0°; C8-N9-C10-C11 -180°; C8-C13-C14-O15 -2°; hydrogen bond N9-H···O15 1.81 Å	0.028
5	C1-O2-C3-O4 0°; O2-C3-C5-C6 3°; C7-C8-N9-C10 1°; C8-N9-C10-C11 177°; C8-C13-C14-O15 0°; hydrogen bond N9-H···O15 1.81 Å	0.040

## COC(=O)c1ccc(NCc2cncnc2)cc1

conformer	shape	relative energy (eV)
1	C1-O2-C3-O4 0°; O2-C3-C5-C6 180°; C7-C8-N9-C10 -163°; C8-N9-C10-C11 -83°; N9-C10-C11-C12 -24°	0.000
2	C1-O2-C3-O4 0°; O2-C3-C5-C6 180°; C7-C8-N9-C10 17°; C8-N9-C10-C11 -81°; N9-C10-C11-C12 -28°	0.004
3	C1-O2-C3-O4 0°; O2-C3-C5-C6 179°; C7-C8-N9-C10 18°; C8-N9-C10-C11 -83°; N9-C10-C11-C12 -24°	0.005
4	C1-O2-C3-O4 0°; O2-C3-C5-C6 -179°; C7-C8-N9-C10 -166°; C8-N9-C10-C11 178°; N9-C10-C11-C12 65°	0.008
5	C1-O2-C3-O4 0°; O2-C3-C5-C6 1°; C7-C8-N9-C10 -14°; C8-N9-C10-C11 -62°; N9-C10-C11-C12 -19°	0.013